## Proton affinities, calculated (isolated molecules, 298.15 K, machine-learned potential, ±0.02 eV)

### CCC(NC(=O)c1ccccc1)C(C)=O

ion formed,atom,proton affinity (eV)
CCC(NC(=[OH+])c1ccccc1)C(C)=O,O,9.545

### N=C(O)CCN

ion formed,atom,proton affinity (eV)
NCCC(=[NH2+])O,N,9.921
N=C(O)CC[NH3+],N,9.831